Computed bond dissociation enthalpies (isolated molecules, 298.15 K, ±0.5 kcal/mol):

C=CC(CN)OCC=CC#N

| bond | radicals formed | bond dissociation enthalpy (kcal/mol) |
| --- | --- | --- |
| C-C | C=C[CH]OCC=CC#N + [CH2]N | 67.0 |
| C-O | C=CC([O])CN + [CH2]C=CC#N | 69.0 |
| C-O | C=C[CH]CN + N#CC=CC[O] | 75.5 |
| C-H | C=CC(CN)O[CH]C=CC#N + [H] | 76.2 |
| C-H | C=C[C](CN)OCC=CC#N + [H] | 84.6 |
| C-N | [CH2]C(C=C)OCC=CC#N + [NH2] | 87.6 |
| C-H | C=CC([CH]N)OCC=CC#N + [H] | 92.9 |
| C-C | [CH]=C + N#CC=CCO[CH]CN | 98.3 |
| N-H | C=CC(C[NH])OCC=CC#N + [H] | 100.9 |
| C-C | [CH2]OC(C=C)CN + [CH]=CC#N | 101.4 |
| C-H | C=CC(CN)OCC=[C]C#N + [H] | 107.1 |
| C-H | C=[C]C(CN)OCC=CC#N + [H] | 109.5 |
| C-H | [CH]=CC(CN)OCC=CC#N + [H] | 111.3 |
| C-H | C=CC(CN)OC[C]=CC#N + [H] | 111.3 |
| C-C | [CH]=CCOC(C=C)CN + [C]#N | 133.2 |

Cc1cccnc1C1CC1

| bond | radicals formed | bond dissociation enthalpy (kcal/mol) |
| --- | --- | --- |
| C-H | [CH2]c1cccnc1C1CC1 + [H] | 90.4 |
| C-H | Cc1cccnc1[C]1CC1 + [H] | 100.4 |
| C-C | [CH3] + [c]1cccnc1C1CC1 | 102.9 |
| C-H | Cc1cc[c]nc1C1CC1 + [H] | 107.1 |
| C-H | Cc1cccnc1C1[CH]C1 + [H] | 108.8 |
| C-C | Cc1[c]nccc1 + [CH]1CC1 | 109.5 |
| C-H | Cc1[c]ccnc1C1CC1 + [H] | 111.7 |
| C-H | Cc1c[c]cnc1C1CC1 + [H] | 113.4 |